**Bond dissociation enthalpy by substituent (calculated, isolated molecules, 298.15 K, machine-learned potential, ±2 kJ/mol)**

substituent: molecule | product | bond dissociation enthalpy (kJ/mol)
trimethylsilyl: CC(=O)CC(O)[Si](C)(C)C | CC(=O)CC([O])[Si](C)(C)C + [H] | 402.8
dimethylphosphino: CC(=O)CC(O)P(C)C | CC(=O)CC([O])P(C)C + [H] | 414.1
mercapto: CC(=O)CC(O)S | CC(=O)CC([O])S + [H] | 440.5
formyl: CC(=O)CC(O)C=O | CC(=O)CC([O])C=O + [H] | 448.6
phenyl: CC(=O)CC(O)c1ccccc1 | CC(=O)CC([O])c1ccccc1 + [H] | 453.9
hydroxymethyl: CC(=O)CC(O)CO | CC(=O)CC([O])CO + [H] | 453.9
ethynyl: C#CC(O)CC(C)=O | C#CC([O])CC(C)=O + [H] | 454.7
dimethylamino: CC(=O)CC(O)N(C)C | CC(=O)CC([O])N(C)C + [H] | 454.8
2-furyl: CC(=O)CC(O)c1ccco1 | CC(=O)CC([O])c1ccco1 + [H] | 457.1
trifluoromethyl: CC(=O)CC(O)C(F)(F)F | CC(=O)CC([O])C(F)(F)F + [H] | 458.8
carboxymethyl: CC(=O)CC(O)CC(=O)O | CC(=O)CC([O])CC(=O)O + [H] | 459.5
methylsulfonyl: CC(=O)CC(O)S(C)(=O)=O | CC(=O)CC([O])S(C)(=O)=O + [H] | 462.2

silyl: COC(=O)C(=O)CCC(=O)[SiH3] | [CH2]C(=O)C(=O)OC + [CH2]C(=O)[SiH3] | 322.0
H: COC(=O)C(=O)CCC=O | [CH2]C(=O)C(=O)OC + [CH2]C=O | 322.3
2-furyl: COC(=O)C(=O)CCC(=O)c1ccco1 | [CH2]C(=O)C(=O)OC + [CH2]C(=O)c1ccco1 | 322.7
2-hydroxyethyl: COC(=O)C(=O)CCC(=O)CCO | [CH2]C(=O)C(=O)OC + [CH2]C(=O)CCO | 328.6
dimethylphosphino: COC(=O)C(=O)CCC(=O)P(C)C | [CH2]C(=O)C(=O)OC + [CH2]C(=O)P(C)C | 329.8
4-aminophenyl: COC(=O)C(=O)CCC(=O)c1ccc(N)cc1 | [CH2]C(=O)C(=O)OC + [CH2]C(=O)c1ccc(N)cc1 | 331.9
phenoxy: COC(=O)C(=O)CCC(=O)Oc1ccccc1 | [CH2]C(=O)C(=O)OC + [CH2]C(=O)Oc1ccccc1 | 337.7